# Deprotonation enthalpies (computed, isolated molecules, 298.15 K, ±0.03 eV)

## COc1ccc(Cc2ccccc2)[nH]1

| ion formed | atom | deprotonation enthalpy (eV) |
| --- | --- | --- |
| COc1ccc(Cc2ccccc2)[n-]1 | N | 15.207 |

## OC(CCc1ccccc1)CC(F)(F)F

| ion formed | atom | deprotonation enthalpy (eV) |
| --- | --- | --- |
| [O-]C(CCc1ccccc1)CC(F)(F)F | O | 15.660 |

## CC1CCC(=O)C(C(C)C)C1

| ion formed | atom | deprotonation enthalpy (eV) |
| --- | --- | --- |
| CC1CCC(=O)[C-](C(C)C)C1 | C | 15.821 |
| CC1C[CH-]C(=O)C(C(C)C)C1 | C | 15.932 |

## NCc1cc(C=O)cc(C2CC2)c1

| ion formed | atom | deprotonation enthalpy (eV) |
| --- | --- | --- |
| [NH-]Cc1cc(C=O)cc(C2CC2)c1 | N | 16.636 |

## CC1CCC(B(O)O)([N+](=O)[O-])C(C)(C(=O)Nc2nc(C#N)co2)C1

| ion formed | atom | deprotonation enthalpy (eV) |
| --- | --- | --- |
| CC1CCC(B(O)O)([N+](=O)[O-])C(C)(C(=O)[N-]c2nc(C#N)co2)C1 | N | 13.846 |
| CC1CCC(B([O-])O)([N+](=O)[O-])C(C)(C(=O)Nc2nc(C#N)co2)C1 | O | 14.538 |